## Geometry and vibrations (computed, gas phase, Å, at the energy minimum)

### COC(=O)/C=C(/C(F)F)C1CC1, C8H10F2O2

22
C8H10F2O2
C 1.1857 -0.6324 0.4828
H 2.4490 1.7987 -0.2379
H -4.4256 -0.0869 -2.2125
O -1.3985 -1.4114 -0.6262
H 3.2358 0.0824 1.0491
C 1.4944 1.8839 0.2803
H 1.2220 -1.9116 2.2882
H 3.1249 -1.6842 0.6357
H -3.2317 -1.3937 -2.4536
H -3.9755 -1.1678 -0.8634
C -0.5606 0.8477 -0.5324
F 0.8987 3.0247 -0.1349
H -0.8701 1.8395 -0.8216
F 1.7597 2.0427 1.6097
C -1.5225 -0.2291 -0.8408
C -3.6254 -0.6582 -1.7572
O -2.6163 0.2981 -1.4203
H 1.3564 -0.1261 2.6464
H 0.7718 -1.4673 -0.0566
C 1.4905 -0.9274 1.9383
C 2.6110 -0.7924 0.9585
C 0.6262 0.6710 0.0683

Harmonic vibrations (cm^-1): 34, 61, 80, 105, 136, 158, 186, 204, 257, 269, 311, 330, 374, 482, 528, 592, 683, 733, 750, 791, 835, 850, 889, 918, 959, 969, 1038, 1058, 1063, 1090, 1101, 1144, 1165, 1186, 1207, 1210, 1223, 1234, 1287, 1349, 1388, 1412, 1454, 1478, 1480, 1496, 1508, 1516, 1700, 1774, 3066, 3094, 3147, 3157, 3163, 3182, 3226, 3227, 3244, 3261
Zero-point energy: 453.5 kJ/mol
Entropy at 298.15 K (vibrations below 60 cm^-1 counted as 60): 460.2 J/(mol K)
Rotational constants (GHz): 1.445, 0.559, 0.427

### CC(=O)Sc1ccc2nc[nH]c2c1, C9H8N2OS

21
C9H8N2OS
H 0.3596 1.1564 3.2912
S -1.4919 1.3668 -1.2225
N 2.6177 -0.4136 2.6167
H 0.9110 -0.2117 -1.5050
H -3.4484 -0.7924 -3.3392
H -4.3229 -0.0567 -1.9901
C -3.4243 0.0060 -2.6024
C 1.5687 0.0877 1.8616
H -3.4038 0.9767 -3.0924
C -0.4442 1.2232 1.2933
C -0.2823 0.8379 -0.0519
C 0.4780 0.8616 2.2590
H -1.3112 1.8095 1.5619
C 3.3518 -1.0675 1.7593
C 1.7073 -0.2922 0.5155
H 3.2711 -1.4845 -0.3198
N 2.8672 -1.0348 0.4800
C 0.8009 0.0781 -0.4705
H 4.2604 -1.5939 1.9999
O -1.8328 -1.2657 -1.3420
C -2.2321 -0.1910 -1.7025

Harmonic vibrations (cm^-1): 21, 60, 63, 82, 162, 243, 244, 283, 324, 410, 429, 444, 449, 506, 532, 595, 627, 629, 648, 716, 772, 804, 835, 866, 881, 928, 947, 969, 978, 1026, 1088, 1105, 1138, 1142, 1210, 1261, 1298, 1326, 1360, 1392, 1405, 1474, 1479, 1484, 1514, 1533, 1619, 1667, 1766, 3053, 3136, 3157, 3196, 3207, 3215, 3253, 3682
Zero-point energy: 410.5 kJ/mol
Entropy at 298.15 K (vibrations below 60 cm^-1 counted as 60): 450.5 J/(mol K)
Rotational constants (GHz): 1.910, 0.393, 0.355

### C1CC[C@H]2C[C@H]3[C@H](Cc4nnn[nH]4)CS[C@@H]3CC[C@H]2C1, C15H24N4S

44
C15H24N4S
H -0.5184 -3.4535 0.6711
H -1.9975 2.0038 -0.4763
H 4.4122 1.5775 0.8793
N -0.3730 -2.6336 -3.1953
C 1.2961 0.2394 0.0770
C -1.9402 -1.8290 0.8846
H -1.2436 -0.4771 -0.6149
N -2.2280 -3.1475 -2.1623
H 2.1401 1.7840 -2.0647
H -0.0445 3.4020 0.2523
C -1.4629 -3.1357 0.2294
H 2.2070 1.0643 1.8380
C -1.8832 0.5938 1.1281
H 0.6881 -1.6557 0.8685
H 0.3733 -0.3284 1.9410
H -2.1567 2.7089 1.1199
H -3.6013 -1.6779 -0.4959
H -1.6129 0.6028 2.1881
C 0.6818 1.5230 -0.5065
S -3.6687 0.2081 1.0151
C 0.3186 -0.6255 0.8888
H 0.7634 -2.5109 -1.4974
H -1.8395 -1.9503 1.9682
C -1.6001 1.9684 0.5413
C -0.1183 2.3447 0.5161
C 1.7693 2.3480 -1.2029
H 2.6124 3.2629 0.5600
H 1.3261 3.2652 -1.5952
H 1.6372 -0.3441 -0.7893
C -1.2956 -3.0180 -1.2435
H -4.0768 -2.1642 1.1385
C -3.4009 -1.5331 0.5648
H -0.0234 1.2235 -1.2877
H 3.9709 0.8080 -0.6361
H -2.1896 -3.9234 0.4235
H 2.9584 -0.4141 1.2781
C 3.5730 1.3701 0.2143
N -0.1496 -2.7034 -1.8706
N -1.6214 -2.9022 -3.3564
C -1.1528 -0.5818 0.4726
H 0.3086 2.2537 1.5190
C 2.9483 2.6639 -0.2917
C 2.5280 0.5312 0.9370
H 3.6860 3.2622 -0.8278

Harmonic vibrations (cm^-1): 20, 41, 45, 65, 89, 114, 139, 163, 180, 233, 243, 264, 289, 305, 316, 354, 372, 376, 409, 437, 451, 475, 496, 522, 548, 573, 582, 619, 687, 730, 740, 761, 791, 802, 810, 852, 860, 868, 882, 889, 913, 934, 940, 978, 981, 996, 1001, 1028, 1051, 1062, 1067, 1069, 1076, 1080, 1090, 1092, 1104, 1115, 1116, 1135, 1146, 1167, 1172, 1188, 1209, 1222, 1234, 1254, 1258, 1271, 1278, 1282, 1289, 1296, 1307, 1329, 1335, 1336, 1352, 1355, 1366, 1369, 1378, 1378, 1387, 1391, 1394, 1398, 1405, 1410, 1419, 1463, 1483, 1487, 1491, 1493, 1495, 1498, 1503, 1505, 1509, 1591, 2965, 3005, 3007, 3011, 3012, 3018, 3018, 3023, 3024, 3027, 3028, 3030, 3044, 3056, 3064, 3065, 3066, 3070, 3077, 3077, 3082, 3113, 3123, 3659
Zero-point energy: 1016.7 kJ/mol
Entropy at 298.15 K (vibrations below 60 cm^-1 counted as 60): 559.2 J/(mol K)
Rotational constants (GHz): 0.417, 0.243, 0.184

### C1CC[C@H]2C[C@@H]3[C@H](Cc4nnn[nH]4)CS[C@H]3CC[C@H]2C1, C15H24N4S

44
C15H24N4S
H -2.4641 -1.3681 -0.5654
H -0.0197 1.6203 -2.2044
H 2.9463 -1.1603 0.3530
H 3.2324 0.6131 -1.1607
H -1.3479 -4.0966 2.6423
C 0.6396 3.6369 -1.8147
C -1.0557 -2.9753 -0.3260
C 2.0992 -0.9771 -0.3113
C -0.4549 -0.6474 -0.1533
H 3.5600 2.6877 -0.2134
N -3.2838 -4.8029 2.6784
S 0.5239 -3.0949 0.5591
C 1.7239 1.5768 0.0321
C 0.8124 -1.2792 0.4576
H -2.7302 -0.7074 1.6960
H -1.6854 -3.8201 -0.0555
N -4.1589 -2.9871 1.8313
H -1.7382 1.0441 0.1725
C 2.1891 0.4376 -0.8873
H -1.2386 -1.4835 2.2111
N -4.3818 -4.2491 2.2939
H -0.3149 -0.5849 -1.2374
C -2.0965 -1.5786 1.5453
H -0.6570 0.6882 1.5039
C -0.7116 0.7498 0.4134
H 1.9585 1.3023 1.0669
H -0.8842 -3.0058 -1.4013
C 2.1395 3.3924 -1.6855
C -0.1678 2.3947 -1.4469
H 2.1907 -1.6933 -1.1297
H 1.6360 0.4744 -1.8259
N -2.3188 -3.8905 2.4714
C -2.8654 -2.7826 1.9469
H 2.2317 3.6305 0.4460
C 0.2131 1.8757 -0.0583
H 2.4601 2.6721 -2.4427
H 0.9171 -0.9267 1.4851
H 0.3554 4.4501 -1.1400
C 2.4859 2.8670 -0.2951
C -1.6199 -1.6216 0.0801
H 0.3915 3.9638 -2.8254
H 2.6881 4.3147 -1.8815
H -1.2342 2.6306 -1.4550
H 0.0349 2.7104 0.6305

Harmonic vibrations (cm^-1): 32, 48, 51, 74, 96, 128, 129, 158, 183, 215, 251, 275, 304, 327, 341, 346, 356, 392, 432, 438, 440, 463, 511, 539, 602, 608, 624, 664, 706, 719, 736, 741, 778, 813, 818, 845, 851, 861, 870, 892, 914, 925, 931, 951, 979, 996, 1000, 1018, 1028, 1045, 1057, 1069, 1070, 1079, 1080, 1093, 1110, 1112, 1128, 1137, 1147, 1162, 1172, 1187, 1195, 1213, 1240, 1255, 1262, 1266, 1276, 1277, 1294, 1300, 1309, 1318, 1333, 1341, 1348, 1352, 1364, 1371, 1373, 1384, 1387, 1389, 1390, 1393, 1397, 1416, 1419, 1469, 1484, 1485, 1491, 1492, 1497, 1498, 1500, 1509, 1515, 1595, 2989, 3000, 3012, 3018, 3021, 3022, 3026, 3031, 3031, 3041, 3045, 3051, 3056, 3065, 3067, 3068, 3070, 3074, 3076, 3083, 3094, 3126, 3127, 3627
Zero-point energy: 1018.4 kJ/mol
Entropy at 298.15 K (vibrations below 60 cm^-1 counted as 60): 555.0 J/(mol K)
Rotational constants (GHz): 0.812, 0.153, 0.138